# Conformers, calculated (isolated molecules, atoms numbered as in the SMILES, hydrogens last, from a machine-learned potential, ±0.004 eV)

## NC[C@@H]1CCc2ncnc(C[C@@H]3CC[C@@H]4C[C@H]5OCC[C@@H]5[C@H]43)c2C1

conformer: shape, energy above the lowest (eV)
1: H25-N1-C2-C3 167°; N1-C2-C3-C4 -177°; N9-C10-C11-C12 67°; C10-C11-C12-C13 179°, 0.000
2: H25-N1-C2-C3 -76°; N1-C2-C3-C4 59°; N9-C10-C11-C12 67°; C10-C11-C12-C13 179°, 0.004
3: H25-N1-C2-C3 74°; N1-C2-C3-C4 -65°; N9-C10-C11-C12 65°; C10-C11-C12-C13 -180°, 0.011
4: H25-N1-C2-C3 172°; N1-C2-C3-C4 -66°; N9-C10-C11-C12 -106°; C10-C11-C12-C13 175°, 0.024

## NC[C@@H]1CCc2ncnc(C[C@@H]3CC[C@H]4C[C@H]5OCC[C@H]5[C@H]34)c2C1

1: H25-N1-C2-C3 171°; N1-C2-C3-C4 -65°; N9-C10-C11-C12 16°; C10-C11-C12-C13 -170°, 0.000
2: H25-N1-C2-C3 168°; N1-C2-C3-C4 -178°; N9-C10-C11-C12 25°; C10-C11-C12-C13 -172°, 0.004
3: H25-N1-C2-C3 169°; N1-C2-C3-C4 -178°; N9-C10-C11-C12 9°; C10-C11-C12-C13 -168°, 0.007
4: H25-N1-C2-C3 165°; N1-C2-C3-C4 59°; N9-C10-C11-C12 -109°; C10-C11-C12-C13 -166°, 0.020
5: H25-N1-C2-C3 -58°; N1-C2-C3-C4 58°; N9-C10-C11-C12 8°; C10-C11-C12-C13 -168°, 0.040

## NC[C@@H]1CCc2ncnc(C[C@H]3CC[C@@H]4C[C@@H]5OCC[C@@H]5[C@@H]34)c2C1

1: H25-N1-C2-C3 61°; N1-C2-C3-C4 -66°; N9-C10-C11-C12 -23°; C10-C11-C12-C13 172°, 0.000
2: H25-N1-C2-C3 -75°; N1-C2-C3-C4 60°; N9-C10-C11-C12 67°; C10-C11-C12-C13 61°, 0.027
3: H25-N1-C2-C3 173°; N1-C2-C3-C4 -65°; N9-C10-C11-C12 101°; C10-C11-C12-C13 162°, 0.034
4: H25-N1-C2-C3 61°; N1-C2-C3-C4 -65°; N9-C10-C11-C12 -101°; C10-C11-C12-C13 60°, 0.037
5: H25-N1-C2-C3 -70°; N1-C2-C3-C4 -65°; N9-C10-C11-C12 -98°; C10-C11-C12-C13 65°, 0.041

## NC[C@@H]1CCc2ncnc(C[C@H]3CC[C@@H]4C[C@H]5OCC[C@@H]5[C@@H]34)c2C1

1: H25-N1-C2-C3 71°; N1-C2-C3-C4 -179°; N9-C10-C11-C12 -99°; C10-C11-C12-C13 69°, 0.000
2: H25-N1-C2-C3 175°; N1-C2-C3-C4 -55°; N9-C10-C11-C12 113°; C10-C11-C12-C13 -179°, 0.005
3: H25-N1-C2-C3 62°; N1-C2-C3-C4 -65°; N9-C10-C11-C12 103°; C10-C11-C12-C13 176°, 0.022
4: H25-N1-C2-C3 60°; N1-C2-C3-C4 -66°; N9-C10-C11-C12 -99°; C10-C11-C12-C13 68°, 0.028
5: H25-N1-C2-C3 81°; N1-C2-C3-C4 61°; N9-C10-C11-C12 100°; C10-C11-C12-C13 166°, 0.045

## Cc1cccnc1C(=O)Oc1cccc2ccccc12

1: N6-C7-C8-O9 145°; C7-C8-O10-C11 170°; C8-O10-C11-C12 82°, 0.000
2: N6-C7-C8-O9 155°; C7-C8-O10-C11 178°; C8-O10-C11-C12 -96°, 0.016
3: N6-C7-C8-O9 149°; C7-C8-O10-C11 -180°; C8-O10-C11-C12 -98°, 0.017
4: N6-C7-C8-O9 -54°; C7-C8-O10-C11 180°; C8-O10-C11-C12 -59°, 0.102
5: N6-C7-C8-O9 135°; C7-C8-O10-C11 -28°; C8-O10-C11-C12 -56°, 0.110

## CC(=O)[C@@H](C)CC(C)(C)C

1: C1-C2-C4-C5 91°; C2-C4-C6-C7 83°; C4-C6-C7-C8 -174°, 0.000
2: C1-C2-C4-C5 -73°; C2-C4-C6-C7 76°; C4-C6-C7-C8 177°, 0.052
3: C1-C2-C4-C5 156°; C2-C4-C6-C7 139°; C4-C6-C7-C8 55°, 0.055
4: C1-C2-C4-C5 91°; C2-C4-C6-C7 175°; C4-C6-C7-C8 -43°, 0.122
5: C1-C2-C4-C5 -62°; C2-C4-C6-C7 166°; C4-C6-C7-C8 76°, 0.146